Reaction enthalpies from bond strengths, calculated (gas phase, 298.15 K, bond dissociation enthalpies in kJ/mol, machine-learned potential, ±3 kJ/mol)

O=C(CCO)CCC(=O)c1ccccc1 + Cl → OCCl + CC(=O)CCC(=O)c1ccccc1; broken C-C in O=C(CCO)CCC(=O)c1ccccc1 352.3, Cl-H in Cl 431.1; formed C-Cl in OCCl 348.1, C-H in CC(=O)CCC(=O)c1ccccc1 405.5; ΔH 783.4 - 753.6 = 29.8 kJ/mol